# Enthalpies of isomers (computed, isolated molecules, 298.15 K)

## C6H6N2 (±0.8 kJ/mol)

isomer	ΔH relative to the lowest isomer listed (kJ/mol)
N#CC/C=C/CC#N	0
N#CC/C=C\CC#N	17

## C6H12F2O2 (±1.9 kJ/mol)

isomer	ΔH relative to the lowest isomer listed (kJ/mol)
COC[C@@H](CO)CC(F)F	0
COC(C)(CC(F)F)OC	3
CCC(OC)(OC)C(F)F	23
COC(CF)(CCF)OC	56

## C5H7FO2 (±0.8 kJ/mol)

isomer	ΔH relative to the lowest isomer listed (kJ/mol)
O=C(/C=C/CO)CF	0
O=C(/C=C\CO)CF	3

## C14H16O2 (±1.1 kJ/mol)

isomer	ΔH relative to the lowest isomer listed (kJ/mol)
C=CC[C@@H](O)/C=C\C(=O)c1ccc(C)cc1	0
C=CC[C@@H](O)/C=C/C(=O)c1ccc(C)cc1	5

## C11H18O (±0.9 kJ/mol)

isomer	ΔH relative to the lowest isomer listed (kJ/mol)
C=C(CC)CO/C=C/C1CCC1	0
C=C(CC)CO/C=C\C1CCC1	6

## C9H12O2S2 (±1 kJ/mol)

isomer	ΔH relative to the lowest isomer listed (kJ/mol)
C=C[C@@H](S/C=C\C#CC)S(C)(=O)=O	0
C=C[C@@H](S/C=C/C#CC)S(C)(=O)=O	5

## C5H4FNO3 (±1.9 kJ/mol)

isomer	ΔH relative to the lowest isomer listed (kJ/mol)
N#CCC(=O)OC(=O)CF	0
O=C(O)Cc1cc(F)no1	76
CC(=O)Oc1cc(F)no1	117
O=C(O)N(F)c1ccco1	195
C=C/C=C(\C(=O)F)[N+](=O)[O-]	318
O=[N+]([O-])c1ccc(CF)o1	329

## C12H14N2O3 (±1.1 kJ/mol)

isomer	ΔH relative to the lowest isomer listed (kJ/mol)
CC(=O)NCC(=O)O/N=C/c1ccc(C)cc1	0
CC(=O)NCC(=O)O/N=C\c1ccc(C)cc1	10